Geometry, computed (gas phase, Å, at the energy minimum):

18
C6H10N2
H -2.39 -1.45 -0.31
C 0.09 0.71 0.81
H 2.22 0.52 0.74
C -1.16 0.24 0.12
N -2.06 0.97 -0.40
C -1.05 -1.99 1.22
H 1.54 1.75 -1.33
H 0.09 1.80 0.82
H 1.38 -0.90 0.19
C 1.51 0.66 -1.29
H 2.43 0.29 -1.74
N -0.79 -2.54 2.20
H 0.05 0.37 1.85
H -1.81 1.96 -0.30
H -0.71 -1.65 -0.80
C 1.36 0.19 0.15
C -1.36 -1.26 -0.01
H 0.68 0.33 -1.91

Structure: CCCC(=N)CC#N

17
C5H10ClN
C -0.49 -1.25 0.27
H 2.58 1.59 0.07
H -2.18 -0.01 -0.19
Cl -3.05 -2.18 -0.16
H 1.36 -0.52 0.97
H 1.18 0.10 -1.40
C 0.72 0.74 -0.65
H -2.19 -0.70 1.43
N -0.01 -2.37 -0.10
H -0.01 0.52 1.37
H 1.16 2.58 0.40
C 0.43 -0.11 0.59
H -0.22 1.10 -1.08
H -0.77 -3.02 -0.33
H 1.83 2.51 -1.23
C 1.62 1.92 -0.34
C -1.96 -0.90 0.39

Structure: CCCC(=N)CCl

22
C6H14NP
C 2.28 -0.20 0.61
H -1.85 -0.71 -1.58
C -0.42 0.89 -1.82
P 0.73 -1.18 0.45
H -0.29 1.77 -2.46
C 0.62 -1.89 2.13
N -1.42 0.07 1.48
H 2.45 0.39 -0.29
C -0.38 1.34 -0.36
H 2.27 0.45 1.48
H -2.07 0.86 1.42
H 0.42 0.23 -2.03
H 0.71 -1.13 2.90
C -0.50 0.19 0.61
H -0.35 -2.38 2.25
C -1.72 0.19 -2.18
H -2.58 0.84 -1.99
H 1.40 -2.64 2.24
H -1.75 -0.10 -3.23
H 3.11 -0.90 0.70
H -1.20 2.04 -0.17
H 0.55 1.88 -0.17

Structure: CCCC(=N)P(C)C